**Computed conformers (isolated molecules, atoms numbered as in the SMILES, hydrogens last, ±0.004 eV)**

C=CC/C=C/C=C/CC#N:

conformer	shape	ΔE (eV)
1	C1-C2-C3-C4 118°; C2-C3-C4-C5 117°; C4-C5-C6-C7 180°; C6-C7-C8-C9 -1°	0.000
2	C1-C2-C3-C4 117°; C2-C3-C4-C5 -10°; C4-C5-C6-C7 -180°; C6-C7-C8-C9 0°	0.004
3	C1-C2-C3-C4 -9°; C2-C3-C4-C5 116°; C4-C5-C6-C7 180°; C6-C7-C8-C9 0°	0.004
4	C1-C2-C3-C4 117°; C2-C3-C4-C5 117°; C4-C5-C6-C7 180°; C6-C7-C8-C9 122°	0.030
5	C1-C2-C3-C4 -117°; C2-C3-C4-C5 -117°; C4-C5-C6-C7 180°; C6-C7-C8-C9 122°	0.030

C=CC/C=C/C=C\CC#N:

conformer	shape	ΔE (eV)
1	C1-C2-C3-C4 116°; C2-C3-C4-C5 -10°; C4-C5-C6-C7 -180°; C6-C7-C8-C9 119°	0.000
2	C1-C2-C3-C4 115°; C2-C3-C4-C5 -11°; C4-C5-C6-C7 -180°; C6-C7-C8-C9 -121°	0.003
3	C1-C2-C3-C4 116°; C2-C3-C4-C5 117°; C4-C5-C6-C7 -179°; C6-C7-C8-C9 -119°	0.003
4	C1-C2-C3-C4 -117°; C2-C3-C4-C5 -117°; C4-C5-C6-C7 -179°; C6-C7-C8-C9 -118°	0.004
5	C1-C2-C3-C4 11°; C2-C3-C4-C5 -115°; C4-C5-C6-C7 -179°; C6-C7-C8-C9 122°	0.010

C=CC/C=C\C=C\CC#N:

conformer	shape	ΔE (eV)
1	C1-C2-C3-C4 113°; C2-C3-C4-C5 113°; C4-C5-C6-C7 180°; C6-C7-C8-C9 -1°	0.000
2	C1-C2-C3-C4 -11°; C2-C3-C4-C5 111°; C4-C5-C6-C7 179°; C6-C7-C8-C9 1°	0.001
3	C1-C2-C3-C4 122°; C2-C3-C4-C5 -107°; C4-C5-C6-C7 -180°; C6-C7-C8-C9 1°	0.012
4	C1-C2-C3-C4 -10°; C2-C3-C4-C5 108°; C4-C5-C6-C7 178°; C6-C7-C8-C9 121°	0.038
5	C1-C2-C3-C4 116°; C2-C3-C4-C5 114°; C4-C5-C6-C7 180°; C6-C7-C8-C9 122°	0.041

COC(=O)c1cc(C(N)=O)[nH]n1:

conformer	shape	ΔE (eV)
1	C1-O2-C3-O4 0°; O2-C3-C5-C6 180°; C6-C7-C8-N9 0°; C7-C8-N9-H17 -178°	0.000
2	C1-O2-C3-O4 0°; O2-C3-C5-C6 0°; C6-C7-C8-N9 1°; C7-C8-N9-H17 -1°	0.045
3	C1-O2-C3-O4 0°; O2-C3-C5-C6 180°; C6-C7-C8-N9 -158°; C7-C8-N9-H17 173°	0.215
4	C1-O2-C3-O4 0°; O2-C3-C5-C6 -1°; C6-C7-C8-N9 -159°; C7-C8-N9-H17 33°	0.237

19
COC(=O)c1cc(C(N)=O)[nH]n1 conformer 1, 0.000 eV
C -0.7064 -2.9613 -2.7622
O -0.2563 -1.7058 -2.2412
C -0.4830 -1.5453 -0.9381
O -1.0198 -2.3650 -0.2319
C -0.0095 -0.2464 -0.4244
C -0.1242 0.1820 0.9104
C 0.4472 1.4365 0.9123
C 0.6925 2.4885 1.9198
N 0.2742 2.2158 3.1757
O 1.2457 3.5272 1.6021
N 0.8487 1.6689 -0.3593
N 0.5872 0.6703 -1.1924
H -0.2010 -3.7811 -2.2587
H -1.7792 -3.0645 -2.6234
H -0.4547 -2.9424 -3.8156
H -0.5634 -0.3695 1.7218
H 0.4014 2.9175 3.8807
H -0.2059 1.3666 3.3997
H 1.3064 2.5080 -0.6753

19
COC(=O)c1cc(C(N)=O)[nH]n1 conformer 2, 0.045 eV
C 3.5956 -0.5521 1.1703
O 2.2503 -0.2519 0.7836
C 1.6999 -1.1693 -0.0345
O 2.2693 -2.1541 -0.4196
C 0.3158 -0.7829 -0.3749
C -0.4026 0.3505 0.0518
C -1.6342 0.2191 -0.5557
C -2.8917 0.9937 -0.5840
N -2.9021 2.1354 0.1401
O -3.8438 0.5978 -1.2339
N -1.5778 -0.9271 -1.2723
N -0.4148 -1.5560 -1.1841
H 4.2369 -0.6042 0.2947
H 3.6331 -1.5030 1.6950
H 3.8990 0.2590 1.8218
H -0.0504 1.1289 0.7035
H -2.1079 2.4314 0.6725
H -3.7426 2.6824 0.1529
H -2.3317 -1.2975 -1.8269

19
COC(=O)c1cc(C(N)=O)[nH]n1 conformer 3, 0.215 eV
C 3.4670 1.7117 1.4741
O 2.5115 1.0856 0.6110
C 1.3033 0.9345 1.1553
O 1.0110 1.2760 2.2749
C 0.3373 0.2973 0.2378
C -1.0046 0.0043 0.5426
C -1.4947 -0.5790 -0.6018
C -2.8412 -1.1132 -0.8970
N -2.8847 -2.0287 -1.9230
O -3.8272 -0.7316 -0.3071
N -0.4595 -0.6039 -1.4876
N 0.6585 -0.0622 -1.0075
H 3.1306 2.7077 1.7495
H 3.6061 1.1211 2.3755
H 4.3846 1.7600 0.9000
H -1.5297 0.1825 1.4623
H -3.7832 -2.4642 -2.0493
H -2.0912 -2.6322 -2.0529
H -0.4939 -0.8657 -2.4568

19
COC(=O)c1cc(C(N)=O)[nH]n1 conformer 4, 0.237 eV
C 2.4263 -2.9820 -1.0312
O 1.6121 -1.8219 -0.8288
C 0.7533 -1.9300 0.1994
O 0.6610 -2.8993 0.9029
C -0.0479 -0.6939 0.3284
C 0.0257 0.4822 -0.4423
C -0.9310 1.3074 0.1009
C -1.3239 2.6828 -0.2705
N -1.9697 3.3851 0.7202
O -1.1296 3.1284 -1.3800
N -1.4962 0.6075 1.1235
N -0.9896 -0.6140 1.2710
H 3.0285 -3.1783 -0.1482
H 1.8025 -3.8479 -1.2360
H 3.0551 -2.7506 -1.8829
H 0.6814 0.7035 -1.2632
H -1.7131 3.2044 1.6749
H -2.1438 4.3507 0.4955
H -2.3011 0.8660 1.6664

C#C/C=C(/C[Si](C)(C)c1cnn[nH]1)C(C)C:

conformer	shape	ΔE (eV)
1	C3-C4-C5-Si6 69°; C4-C5-Si6-C7 154°; C5-Si6-C9-C10 121°; C3-C4-C14-C15 -131°	0.000
2	C3-C4-C5-Si6 -73°; C4-C5-Si6-C7 -178°; C5-Si6-C9-C10 108°; C3-C4-C14-C15 -104°	0.062
3	C3-C4-C5-Si6 93°; C4-C5-Si6-C7 -36°; C5-Si6-C9-C10 54°; C3-C4-C14-C15 148°	0.096

C#C/C=C(\C[Si](C)(C)c1cnn[nH]1)C(C)C:

conformer	shape	ΔE (eV)
1	C3-C4-C5-Si6 81°; C4-C5-Si6-C7 -127°; C5-Si6-C9-C10 120°; C3-C4-C14-C15 110°	0.000
2	C3-C4-C5-Si6 96°; C4-C5-Si6-C7 -149°; C5-Si6-C9-C10 133°; C3-C4-C14-C15 -17°	0.006
3	C3-C4-C5-Si6 -94°; C4-C5-Si6-C7 -53°; C5-Si6-C9-C10 124°; C3-C4-C14-C15 -97°	0.063
4	C3-C4-C5-Si6 90°; C4-C5-Si6-C7 -67°; C5-Si6-C9-C10 -95°; C3-C4-C14-C15 -24°	0.065